Bonds broken and formed (computed, isolated molecules, 298.15 K, bond dissociation enthalpies in kcal/mol, from a machine-learned potential, ±0.5 kcal/mol):

CSC=CCC(N)=O + OO → CSC=CO + NC(=O)CO; broken C-C in CSC=CCC(N)=O 98.9, O-O in OO 50.1; formed C-O in CSC=CO 112.5, C-O in NC(=O)CO 92.2; ΔH 149.0 - 204.7 = -55.7 kcal/mol

C#CCC(=O)NCC=O + CCl → C#CCC(=O)NCC(C)=O + Cl; broken C-H in C#CCC(=O)NCC=O 91.2, C-Cl in CCl 83.6; formed C-C in C#CCC(=O)NCC(C)=O 87.2, H-Cl in Cl 103.0; ΔH 174.8 - 190.2 = -15.4 kcal/mol

CN=NCC(F)F + N → NF + CN=NCCF; broken F-C in CN=NCC(F)F 120.4, N-H in N 107.2; formed F-N in NF 69.7, C-H in CN=NCCF 100.0; ΔH 227.6 - 169.7 = 57.9 kcal/mol